# Calculated torsional energies (gas phase, the rest relaxed at each angle, atoms numbered as in the SMILES, hydrogens last, machine-learned potential, ±0.4 kJ/mol)

## CO[C@@H](C)Br

{"c1_o2_c3_c4_angle_degrees": 0, "relative_energy_kj_per_mol": 30.9}
{"c1_o2_c3_c4_angle_degrees": 60, "relative_energy_kj_per_mol": 26.3}
{"c1_o2_c3_c4_angle_degrees": 120, "relative_energy_kj_per_mol": 18.9}
{"c1_o2_c3_c4_angle_degrees": 180, "relative_energy_kj_per_mol": 0.8}
{"c1_o2_c3_c4_angle_degrees": 240, "relative_energy_kj_per_mol": 32.2}
{"c1_o2_c3_c4_angle_degrees": 300, "relative_energy_kj_per_mol": 8.8}

## CN(C)[C@@H]1C[N@@]1Cl

{"c1_n2_c4_c5_angle_degrees": 0, "relative_energy_kj_per_mol": 15.7}
{"c1_n2_c4_c5_angle_degrees": 60, "relative_energy_kj_per_mol": 15.5}
{"c1_n2_c4_c5_angle_degrees": 120, "relative_energy_kj_per_mol": 7.6}
{"c1_n2_c4_c5_angle_degrees": 180, "relative_energy_kj_per_mol": 6.3}
{"c1_n2_c4_c5_angle_degrees": 240, "relative_energy_kj_per_mol": 12.2}
{"c1_n2_c4_c5_angle_degrees": 300, "relative_energy_kj_per_mol": 6.9}

## COCC#N

{"c1_o2_c3_c4_angle_degrees": 0, "relative_energy_kj_per_mol": 17.1}
{"c1_o2_c3_c4_angle_degrees": 60, "relative_energy_kj_per_mol": 0.0}
{"c1_o2_c3_c4_angle_degrees": 120, "relative_energy_kj_per_mol": 12.8}
{"c1_o2_c3_c4_angle_degrees": 180, "relative_energy_kj_per_mol": 5.9}
{"c1_o2_c3_c4_angle_degrees": 240, "relative_energy_kj_per_mol": 12.8}
{"c1_o2_c3_c4_angle_degrees": 300, "relative_energy_kj_per_mol": 0.0}